Geometry (computed, isolated molecules, Å, at the energy minimum):

49
C14H27N7S
C -2.3999 2.1576 -1.3476
C 2.7567 -1.0939 1.4337
H -0.8447 -0.9221 -1.0112
H -0.4579 -4.5082 -1.9292
H 3.5875 1.1915 -0.7073
N 0.1508 0.9192 -0.6389
C -2.2784 -2.4726 1.5965
C 3.4090 1.6201 0.2896
H -2.0348 -3.2127 2.3534
H 1.7960 1.4241 -1.8127
N -2.2870 -3.4070 -1.7691
H 1.5720 2.5503 0.3499
H 2.8223 -2.1786 1.5230
H 2.3657 -0.7799 -0.6621
N -0.9481 -3.7440 -0.0188
C -1.8837 0.0762 0.6059
C -2.1773 1.4901 1.0988
H 0.9173 0.0085 -2.4185
H 1.0372 -1.5167 0.2162
C 1.0932 0.5887 0.4414
C 0.8075 0.9906 -1.9375
H -4.0075 1.7418 0.0151
H -1.5978 0.6977 -2.7355
H 0.2526 1.6376 -2.6135
H 3.9742 1.2285 2.3055
S -1.2658 -1.0242 1.9309
H -3.0969 2.5723 -2.0771
H 2.3362 -0.7245 2.3728
N -2.8427 -2.8313 -0.7303
C -2.0312 0.7283 -1.7375
H 0.4834 0.5081 1.3425
H -1.2425 2.0258 1.2695
C 1.8092 -0.7478 0.2778
C -1.0718 0.1114 -0.7049
H -1.5006 2.7748 -1.3679
H -2.7141 1.4454 2.0464
N 2.0072 1.6978 0.6658
H -2.9257 0.1023 -1.7762
N 4.1187 -0.5912 1.3207
C 4.2461 0.8567 1.3153
N -2.0325 -3.0537 0.2915
H 3.7766 2.6474 0.2597
H -2.8395 -0.3805 0.3365
H 5.3008 1.0873 1.1513
H 4.5396 -0.9681 0.4807
H -3.1783 3.2512 0.3488
C -1.1417 -3.9537 -1.3140
H -3.3385 -2.2357 1.6240
C -3.0213 2.2149 0.0469
SMILES: CN([C@@H]1CCCC[C@@H]1SCn1ncnn1)[C@H]1CCNCCN1

49
C14H27N7S
H -1.1306 -0.7357 0.0135
N -1.8664 0.6510 -3.5619
H -0.5992 -2.2330 -3.7182
H 3.1210 0.5390 0.5865
H -0.7769 -2.6105 3.5968
H -3.2742 -0.1753 2.0904
H -3.8284 -0.0399 -1.1073
H -3.6325 1.5020 -1.9737
N 0.3620 1.3154 1.2891
N -1.8667 -1.2161 -2.3618
H -1.8134 -2.7605 1.3615
H 0.8531 2.7977 -0.7241
H 1.8671 1.2685 2.8083
C -1.6136 -0.0741 0.7364
H 2.5577 2.5809 -2.5191
C -0.6025 0.3508 1.8066
C -2.2408 -2.0775 2.1012
N -1.1097 -0.2113 -4.2006
C 1.1378 1.9416 2.3434
H 1.5275 -0.7269 -2.2957
N 2.2761 -0.0153 0.5345
H -1.6309 -1.1123 3.9202
C -1.1739 -1.7104 3.1256
C -2.7652 -0.8355 1.3833
C -0.0462 -0.9112 2.4801
H 0.6985 -0.6296 3.2247
H 0.4719 -1.5213 1.7374
C -3.1130 0.6895 -1.4745
N -2.3039 0.0297 -2.4838
H 1.6717 2.8031 1.9459
C 1.1666 0.8692 0.1594
H -3.0683 -2.6036 2.5794
H -3.4968 -1.1332 0.6310
S -2.1312 1.4250 -0.1601
C -1.1242 -1.3333 -3.4555
H -1.1686 0.9018 2.5688
H 1.7715 -1.8784 -0.2643
H 3.1356 -1.4234 -2.4406
C 2.5464 -0.6915 -1.8858
C 2.5269 -1.0989 -0.4045
N 3.1272 0.6345 -2.0725
H 0.4578 2.3018 3.1149
H 0.4967 0.2972 -0.4849
H 2.4916 2.5428 -0.1120
H 3.4900 -1.5327 -0.1356
H 1.2393 1.4160 -2.6427
H 3.5986 0.6636 -2.9643
C 1.6630 2.0708 -0.6460
C 2.1218 1.6991 -2.0495
SMILES: CN([C@@H]1CCCC[C@H]1SCn1ncnn1)[C@H]1CCNCCN1

30
C7H16N2O4S
C 1.1651 -0.1082 -0.5486
H 0.1133 0.7801 1.9678
C -1.2740 -0.3804 -0.2766
H 2.5001 -1.6692 -1.3352
H -2.3611 -1.2932 1.1649
H 1.1754 1.8960 0.4001
H -0.5929 -0.8084 2.2648
C 3.5404 -0.1889 -0.0964
H -3.9652 2.1907 -0.8301
H -4.0635 0.4005 -0.8580
H 1.1504 -0.6485 2.0366
C -3.4368 1.2655 -1.0504
H 4.2724 -0.6455 0.5639
H 4.0445 0.1477 -1.0098
C 1.8130 1.2419 -0.1823
N -2.2302 -1.3727 0.1596
H 2.1593 -1.7847 0.3893
H -3.0645 1.2750 -2.0709
C 0.1806 -0.2788 1.7116
H 2.1031 1.7632 -1.1017
O 2.9700 0.9225 0.5748
O -1.1314 2.2447 -0.3239
C 2.3531 -1.0898 -0.4262
O -2.5740 1.1918 1.4071
O -1.6800 -2.6581 -0.0906
H 0.7998 -0.0728 -1.5736
H -1.1915 -0.4446 -1.3624
H -0.7437 -2.5631 0.1517
S -2.0677 1.2262 0.0624
N 0.0358 -0.5388 0.2820
SMILES: CN([C@@H]1CCOC1)[C@@H](NO)S(C)(=O)=O